Distorted molecules, calculated positions (Å) and forces (eV/Å, ±0.009). Atoms in the order of the SMILES, hydrogens last

N=C(CF)OCC=O:

Energy above the relaxed shape: 3.906 eV

atom x y z Fx Fy Fz
N1 -0.503 -1.311 0.629 6.741 10.240 -9.945
C2 0.011 -0.035 0.824 -1.800 -9.928 -2.308
C3 -0.253 0.640 2.011 2.235 4.076 4.265
F4 -1.041 0.005 3.026 1.821 0.562 -2.034
O5 0.834 0.489 -0.078 -0.526 0.843 0.881
C6 0.942 -0.129 -1.351 -1.981 -0.510 2.519
C7 -0.261 -0.030 -2.151 -4.926 2.526 3.814
O8 -1.421 0.392 -1.994 2.239 0.329 1.436
H9 -0.777 -1.755 1.308 -4.320 -4.996 9.593
H10 -0.814 1.499 1.666 -0.167 0.665 0.616
H11 0.944 1.131 2.462 -3.802 -1.592 -0.878
H12 1.600 0.499 -1.804 2.548 1.195 -1.579
H13 1.192 -1.187 -1.327 0.392 0.047 0.254
H14 -0.226 -0.466 -2.994 1.546 -3.459 -6.634

Bond to hydrogen, length, relaxed length, force on H away from its neighbour:
N1–H9 0.856 1.015 11.580
C3–H10 1.082 1.088 0.418
C3–H11 1.370 1.089 -4.181
C6–H12 1.016 1.090 3.092
C6–H13 1.087 1.091 0.050
C7–H14 0.950 1.105 7.533

CS/C=N/C(=O)Cc1ccncc1:

Energy above the relaxed shape: 0.374 eV

atom x y z Fx Fy Fz
C1 0.028 2.111 -2.784 0.734 0.748 -0.370
S2 -0.122 3.307 -1.448 0.093 0.073 -0.362
C3 -0.874 2.322 -0.269 0.494 2.207 0.375
N4 -1.185 1.131 -0.429 -0.325 -2.643 -0.733
C5 -1.842 0.493 0.641 -0.702 1.673 0.600
O6 -2.576 1.115 1.388 0.120 -0.474 -0.120
C7 -1.593 -0.952 0.768 1.297 -1.195 -1.593
C8 -0.079 -1.243 0.845 -0.840 -0.278 -2.199
C9 0.561 -1.327 2.049 -2.012 0.616 1.657
C10 1.887 -1.561 2.104 2.284 -0.287 -1.659
N11 2.671 -1.757 1.010 -0.985 0.151 0.017
C12 2.039 -1.715 -0.185 -0.900 0.175 1.582
C13 0.679 -1.459 -0.346 0.057 0.138 2.843
H14 0.603 1.273 -2.413 0.000 -0.208 -0.054
H15 -0.948 1.800 -3.122 -0.139 -0.082 -0.119
H16 0.596 2.635 -3.583 -0.489 -0.436 0.451
H17 -1.053 2.876 0.642 -0.108 0.041 0.447
H18 -2.008 -1.464 -0.136 0.366 0.451 0.558
H19 -2.105 -1.347 1.604 -0.452 -0.210 0.962
H20 -0.013 -1.169 2.988 0.491 -0.150 -0.758
H21 2.422 -1.559 3.013 0.373 -0.126 0.987
H22 2.625 -1.916 -1.021 1.040 -0.246 -1.274
H23 0.192 -1.451 -1.272 -0.400 0.061 -1.236

Bond to hydrogen, length, relaxed length, force on H away from its neighbour:
C1–H14 1.082 1.086 0.143
C1–H15 1.079 1.085 0.187
C1–H16 1.112 1.086 -0.780
C3–H17 1.081 1.092 0.416
C7–H18 1.119 1.090 -0.793
C7–H19 1.057 1.087 1.058
C9–H20 1.112 1.082 -0.915
C10–H21 1.055 1.084 1.040
C12–H22 1.041 1.083 1.657
C13–H23 1.046 1.081 1.281